**Computed conformers (gas phase, atoms numbered as in the SMILES, hydrogens last, from a machine-learned potential, ±0.1 kcal/mol)**

COC(=O)c1ccc(F)c2cnc(N(C)C)cc12:

conformer: shape, ΔE (kcal/mol)
1: C1-O2-C3-O4 -1°; O2-C3-C5-C6 -5°; N12-C13-N14-C15 172°, 0.00
2: C1-O2-C3-O4 0°; O2-C3-C5-C6 -172°; N12-C13-N14-C15 -172°, 1.67

COC(=O)c1ccc(F)cc1NC[C@@H]1C[C@@]1(Cl)NO:

1: C1-O2-C3-O4 0°; O2-C3-C5-C6 1°; C10-C11-N12-C13 11°; C11-N12-C13-C14 72°; N12-C13-C14-C15 148°; hydrogen bond N12-H···O4 1.87 Å, 0.00
2: C1-O2-C3-O4 0°; O2-C3-C5-C6 2°; C10-C11-N12-C13 2°; C11-N12-C13-C14 -179°; N12-C13-C14-C15 -83°; hydrogen bond N12-H···O4 1.88 Å, 0.68
3: C1-O2-C3-O4 2°; O2-C3-C5-C6 172°; C10-C11-N12-C13 -17°; C11-N12-C13-C14 179°; N12-C13-C14-C15 147°, 1.23
4: C1-O2-C3-O4 -1°; O2-C3-C5-C6 0°; C10-C11-N12-C13 14°; C11-N12-C13-C14 84°; N12-C13-C14-C15 -87°; hydrogen bond N12-H···O4 1.85 Å, 1.71
5: C1-O2-C3-O4 0°; O2-C3-C5-C6 143°; C10-C11-N12-C13 60°; C11-N12-C13-C14 56°; N12-C13-C14-C15 144°, 3.70

COC(=O)c1ccc(N(C)[C@@H]2CC[C@@H]2N(C)C)nn1:

1: C1-O2-C3-O4 0°; O2-C3-C5-C6 -179°; C7-C8-N9-C10 -5°; C8-N9-C11-C12 -145°; C13-C14-N15-C16 -178°, 0.00
2: C1-O2-C3-O4 0°; O2-C3-C5-C6 2°; C7-C8-N9-C10 -5°; C8-N9-C11-C12 -145°; C13-C14-N15-C16 61°, 1.65
3: C1-O2-C3-O4 0°; O2-C3-C5-C6 1°; C7-C8-N9-C10 168°; C8-N9-C11-C12 -152°; C13-C14-N15-C16 -175°, 2.44
4: C1-O2-C3-O4 0°; O2-C3-C5-C6 -178°; C7-C8-N9-C10 -165°; C8-N9-C11-C12 172°; C13-C14-N15-C16 80°, 3.04
5: C1-O2-C3-O4 0°; O2-C3-C5-C6 2°; C7-C8-N9-C10 172°; C8-N9-C11-C12 -140°; C13-C14-N15-C16 -176°, 3.32

COC(=O)c1ccc(N(CC(N)=O)c2ccn[nH]2)s1:

1: C1-O2-C3-O4 0°; O2-C3-C5-C6 -1°; C7-C8-N9-C10 -167°; C8-N9-C10-C11 69°; N9-C10-C11-N12 -150°; hydrogen bond N18-H···O13 2.02 Å, 0.00
2: C1-O2-C3-O4 0°; O2-C3-C5-C6 -178°; C7-C8-N9-C10 166°; C8-N9-C10-C11 -69°; N9-C10-C11-N12 151°; hydrogen bond N18-H···O13 2.03 Å, 0.33
3: C1-O2-C3-O4 0°; O2-C3-C5-C6 177°; C7-C8-N9-C10 38°; C8-N9-C10-C11 -105°; N9-C10-C11-N12 14°, 3.27
4: C1-O2-C3-O4 0°; O2-C3-C5-C6 -2°; C7-C8-N9-C10 -120°; C8-N9-C10-C11 -142°; N9-C10-C11-N12 29°, 3.30

COC(=O)c1ccc(/N=C/c2ccccc2)nc1OC:

1: C1-O2-C3-O4 1°; O2-C3-C5-C6 -171°; C7-C8-N9-C10 167°; N9-C10-C11-C12 179°; N17-C18-O19-C20 0°, 0.00
2: C1-O2-C3-O4 0°; O2-C3-C5-C6 168°; C7-C8-N9-C10 -157°; N9-C10-C11-C12 -177°; N17-C18-O19-C20 1°, 0.06
3: C1-O2-C3-O4 -1°; O2-C3-C5-C6 -17°; C7-C8-N9-C10 -165°; N9-C10-C11-C12 -179°; N17-C18-O19-C20 -1°, 0.43

COC(=O)c1ccc(/N=C/c2ncn[nH]2)s1:

1: C1-O2-C3-O4 0°; O2-C3-C5-C6 0°; C7-C8-N9-C10 178°; N9-C10-C11-N12 -180°, 0.00
2: C1-O2-C3-O4 0°; O2-C3-C5-C6 179°; C7-C8-N9-C10 -27°; N9-C10-C11-N12 -180°, 0.98
3: C1-O2-C3-O4 0°; O2-C3-C5-C6 -1°; C7-C8-N9-C10 30°; N9-C10-C11-N12 -179°, 1.22